Conformers, calculated (isolated molecules, atoms numbered as in the SMILES, hydrogens last, ±0.4 kJ/mol)

**CN(C)[C@@H]1CCO[C@@H]2[C@H]3CCC[C@]321**

conformer,shape,ΔE (kJ/mol)
1,C1-N2-C4-C5 -65°,0.00
2,C1-N2-C4-C5 176°,6.54
3,C1-N2-C4-C5 84°,7.76
4,C1-N2-C4-C5 -155°,15.87
5,C1-N2-C4-C5 -59°,16.15

**CN(C)[C@@H]1CCO[C@@H]2Cc3nc(OCn4ccnc4)nnc3C[C@H]12**

conformer,shape,ΔE (kJ/mol)
1,C1-N2-C4-C5 -179°; N11-C12-O13-C14 173°; C12-O13-C14-N15 -77°; O13-C14-N15-C16 -76°; N2 on C4 equatorial; C9 on C8 equatorial; C23 on C24 axial,0.00
2,C1-N2-C4-C5 -177°; N11-C12-O13-C14 -173°; C12-O13-C14-N15 77°; O13-C14-N15-C16 76°; N2 on C4 equatorial; C9 on C8 equatorial; C23 on C24 axial,0.65
3,C1-N2-C4-C5 -177°; N11-C12-O13-C14 -175°; C12-O13-C14-N15 80°; O13-C14-N15-C16 -95°; N2 on C4 equatorial; C9 on C8 equatorial; C23 on C24 axial,1.23
4,C1-N2-C4-C5 -178°; N11-C12-O13-C14 179°; C12-O13-C14-N15 -179°; O13-C14-N15-C16 80°; N2 on C4 equatorial; C9 on C8 equatorial; C23 on C24 axial,6.14
5,C1-N2-C4-C5 -177°; N11-C12-O13-C14 0°; C12-O13-C14-N15 -180°; O13-C14-N15-C16 -81°; N2 on C4 equatorial; C9 on C8 equatorial; C23 on C24 axial,12.66

**CN(C)[C@@H]1CCO[C@H]2Cc3nc(OCn4ccnc4)nnc3C[C@H]21**

conformer,shape,ΔE (kJ/mol)
1,C1-N2-C4-C5 -44°; N11-C12-O13-C14 -174°; C12-O13-C14-N15 78°; O13-C14-N15-C16 76°; N2 on C4 axial; C9 on C8 equatorial; C23 on C24 axial,0.00
2,C1-N2-C4-C5 -166°; N11-C12-O13-C14 -175°; C12-O13-C14-N15 81°; O13-C14-N15-C16 -95°; N2 on C4 axial; C9 on C8 equatorial; C23 on C24 axial,0.79
3,C1-N2-C4-C5 -70°; N11-C12-O13-C14 -173°; C12-O13-C14-N15 76°; O13-C14-N15-C16 75°; N2 on C4 equatorial; C9 on C8 axial; C23 on C24 equatorial,6.24
4,C1-N2-C4-C5 -43°; N11-C12-O13-C14 178°; C12-O13-C14-N15 179°; O13-C14-N15-C16 78°; N2 on C4 axial; C9 on C8 equatorial; C23 on C24 axial,6.41
5,C1-N2-C4-C5 -173°; N11-C12-O13-C14 -179°; C12-O13-C14-N15 179°; O13-C14-N15-C16 82°; N2 on C4 axial; C9 on C8 equatorial; C23 on C24 axial,6.60